# Electron affinities of radicals (calculated, isolated molecules, 298.15 K, from a machine-learned potential, ±0.4 kcal/mol)

| radical | anion | electron affinity (kcal/mol) |
| --- | --- | --- |
| CC([S])N=O | CC([S-])N=O | 63.0 |
| CC(=O)C=C([O])CF | CC(=O)C=C([O-])CF | 70.5 |